Bonds broken and formed (computed, gas phase, 298.15 K, bond dissociation enthalpies in kcal/mol, from a machine-learned potential, ±0.5 kcal/mol)

COC(C)(C)CN + O → COO + CC(C)CN
Broken: O-C in COC(C)(C)CN 86.1, O-H in O 118.6
Formed: O-O in COO 44.1, C-H in CC(C)CN 97.1
ΔH = 204.7 - 141.2 = 63.5 kcal/mol

N#Cc1ccc(C=O)o1 + O → O=Cc1ccc(O)o1 + C#N
Broken: C-C in N#Cc1ccc(C=O)o1 136.6, O-H in O 118.6
Formed: C-O in O=Cc1ccc(O)o1 119.6, C-H in C#N 126.3
ΔH = 255.2 - 245.9 = 9.3 kcal/mol